Bonds broken and formed, calculated (gas phase, 298.15 K, bond dissociation enthalpies in kJ/mol, from a machine-learned potential, ±2 kJ/mol):

COCC=CCC(F)(F)F + chloromethane, CCl -> CC(F)(F)F + COCC=CCCl; broken C-C in COCC=CCC(F)(F)F 362.8, C-Cl in chloromethane, CCl 349.7; formed C-C in CC(F)(F)F 430.4, C-Cl in COCC=CCCl 291.6; ΔH 712.5 - 722.0 = -9.5 kJ/mol

COCC=CCCc1ccccc1 + hydrogen sulfide, S -> COCS + C=CCCc1ccccc1; broken C-C in COCC=CCCc1ccccc1 411.7, S-H in hydrogen sulfide, S 380.5; formed C-S in COCS 302.8, C-H in C=CCCc1ccccc1 464.7; ΔH 792.2 - 767.5 = 24.7 kJ/mol

COCC=CCN(C)C + methane, C -> CCC=CCN(C)C + methanol, CO; broken C-O in COCC=CCN(C)C 295.3, C-H in methane, C 438.0; formed C-C in CCC=CCN(C)C 314.0, O-H in methanol, CO 438.1; ΔH 733.3 - 752.1 = -18.8 kJ/mol